# Proton affinities of CS(=O)(=O)C1CC(=O)N1 (computed, gas phase, 298.15 K, ±0.5 kcal/mol)

ion formed: atom | proton affinity (kcal/mol)
- CS(=O)(=O)C1CC(=[OH+])N1: O | 198.5
- CS(=O)(=[OH+])C1CC(=O)N1: O | 188.3